Geometry, computed (isolated molecules, Å, at the energy minimum)

**OC[C@@H]1C[C@H](C(F)(F)F)CO1, C6H9F3O2**

20
C6H9F3O2
H 1.54 -0.18 -2.22
O 1.90 0.67 -1.95
O -0.63 -0.31 -1.37
H 0.32 1.72 -2.78
C 0.26 0.69 0.55
H 1.29 0.32 0.51
H 1.17 2.48 -1.42
F -0.02 -0.51 3.24
C -0.18 -1.25 2.14
C -0.24 0.97 -0.86
H -1.11 1.63 -0.83
H -0.18 -2.05 -0.35
H 0.23 1.57 1.19
C -0.89 -1.22 -0.29
H -1.90 -1.61 -0.39
C -0.69 -0.41 0.99
H -1.64 0.01 1.33
F 1.00 -1.82 1.87
C 0.79 1.53 -1.81
F -1.04 -2.23 2.44

Rotational constants (GHz): 2.264, 0.625, 0.593

**OC[C@@H]1C[C@@H](O)CO1, C5H10O3**

18
C5H10O3
H -1.48 -1.54 1.31
H 0.68 1.50 0.46
C 1.69 0.59 -1.19
H -2.10 -0.76 -0.83
H 1.72 1.54 -1.72
H -0.85 0.03 2.91
H 1.07 -0.64 1.55
O -0.66 0.70 -0.91
C 0.57 0.62 -0.17
O -1.29 0.36 2.12
H 0.61 -1.51 0.07
C -1.69 0.02 -0.19
O 1.54 -0.49 -2.09
H 0.66 -0.41 -2.45
C 0.41 -0.63 0.68
H 2.65 0.45 -0.68
H -2.48 0.72 0.08
C -1.06 -0.56 1.06

Rotational constants (GHz): 4.391, 1.380, 1.264